**Electron affinities of radicals, calculated (isolated molecules, 298.15 K, machine-learned potential, ±2 kJ/mol)**

radical	anion	electron affinity (kJ/mol)
CC(C)(C)c1nc(C[O])c[nH]1	CC(C)(C)c1nc(C[O-])c[nH]1	176
CC(C)(C)c1nc([S])c[nH]1	CC(C)(C)c1nc([S-])c[nH]1	177
[CH2]S(=O)(=O)c1c[nH]c(C(C)(C)C)n1	[CH2-]S(=O)(=O)c1c[nH]c(C(C)(C)C)n1	202
CC(C)(C)C1=NC=C[N]1	CC(C)(C)c1ncc[n-]1	245
CC(C)(C)C1=NC(S)=C[N]1	CC(C)(C)c1nc(S)c[n-]1	247
CC(C)(C)C1=C[N]C=N1	CC(C)(C)c1c[n-]cn1	249
CC(C)C1=C[N]C(c2ccccc2)=N1	CC(C)c1c[n-]c(-c2ccccc2)n1	249
CC(C)(C)C1=NC(F)=C[N]1	CC(C)(C)c1nc(F)c[n-]1	251
CC(C)(C)C1=NC(CO)=C[N]1	CC(C)(C)c1nc(CO)c[n-]1	260
CC(C)(C)C1=NC(Cl)=C[N]1	CC(C)(C)c1nc(Cl)c[n-]1	269
CC(C)(C)C1=NC(C(N)=O)=C[N]1	CC(C)(C)c1nc(C(N)=O)c[n-]1	298
CC(C)(C)C1=NC(C(F)(F)F)=C[N]1	CC(C)(C)c1nc(C(F)(F)F)c[n-]1	318
CC(C)(C)C1=NC(C#N)=C[N]1	CC(C)(C)c1nc(C#N)c[n-]1	332
CC(C)(C)C1=NC(S(C)(=O)=O)=C[N]1	CC(C)(C)c1nc(S(C)(=O)=O)c[n-]1	337
CC(C)(C)C1=NC([N+](=O)[O-])=C[N]1	CC(C)(C)c1nc([N+](=O)[O-])c[n-]1	352